Calculated positions (Å), relaxed molecules. Atoms in the order of the SMILES, hydrogens last

**C[C@H](CCS(C)(=O)=O)OP(=O)(O)O**

26
C[C@H](CCS(C)(=O)=O)OP(=O)(O)O
C -2.437 -0.854 -1.131
C -1.139 -0.380 -0.517
C 0.000 -0.393 -1.525
C 1.375 -0.129 -0.922
S 1.525 1.524 -0.284
C 3.260 1.720 -0.038
O 1.091 2.444 -1.292
O 0.915 1.585 1.024
O -0.738 -1.260 0.548
P -1.153 -1.084 2.064
O -0.310 -1.894 2.927
O -2.695 -1.443 2.145
O -1.229 0.463 2.299
H -3.236 -0.843 -0.394
H -2.323 -1.870 -1.508
H -2.714 -0.201 -1.958
H -1.266 0.625 -0.112
H 0.038 -1.378 -1.991
H -0.208 0.340 -2.303
H 1.592 -0.809 -0.100
H 2.145 -0.217 -1.688
H 3.382 2.703 0.411
H 3.764 1.675 -0.999
H 3.614 0.949 0.640
H -2.820 -2.207 2.711
H -0.431 0.933 1.998

Bonds of each atom but hydrogen, with their lengths:
C1: C2 1.512, H14 1.087, H15 1.090, H16 1.090
C2: C1 1.512, C3 1.521, O9 1.439, H17 1.091
C3: C2 1.521, C4 1.524, H18 1.090, H19 1.089
C4: C3 1.524, S5 1.778, H20 1.089, H21 1.090
S5: C4 1.778, C6 1.763, O7 1.432, O8 1.445
C6: S5 1.763, H22 1.088, H23 1.086, H24 1.086
O7: S5 1.432
O8: S5 1.445
O9: C2 1.439, P10 1.582
P10: O9 1.582, O11 1.453, O12 1.585, O13 1.567
O11: P10 1.453
O12: P10 1.585, H25 0.959
O13: P10 1.567, H26 0.974

**CCC[C@H](C=O)OC**

20
CCC[C@H](C=O)OC
C -1.515 1.274 1.319
C -1.846 0.195 0.298
C -0.913 0.195 -0.908
C 0.547 -0.023 -0.539
C 1.365 -0.068 -1.815
O 1.852 0.902 -2.339
O 0.655 -1.247 0.154
C 1.917 -1.395 0.773
H -0.555 1.087 1.801
H -2.270 1.313 2.102
H -1.467 2.258 0.850
H -1.815 -0.786 0.773
H -2.866 0.339 -0.065
H -1.214 -0.590 -1.607
H -0.980 1.147 -1.439
H 0.917 0.806 0.074
H 1.455 -1.078 -2.261
H 2.084 -0.602 1.507
H 1.918 -2.358 1.275
H 2.733 -1.370 0.044

Bonds of each atom but hydrogen, with their lengths:
C1: C2 1.522, H9 1.090, H10 1.088, H11 1.091
C2: C1 1.522, C3 1.525, H12 1.090, H13 1.092
C3: C2 1.525, C4 1.522, H14 1.093, H15 1.092
C4: C3 1.522, C5 1.516, O7 1.411, H16 1.095
C5: C4 1.516, O6 1.205, H17 1.108
O6: C5 1.205
O7: C4 1.411, C8 1.413
C8: O7 1.413, H18 1.093, H19 1.086, H20 1.094